# Computed conformers (isolated molecules, atoms numbered as in the SMILES, hydrogens last, from a machine-learned potential, ±0.1 kcal/mol)

## CC[C@]1(C)CC[C@@H](OC)[C@H](OC)[C@H]1OCc1cc(Br)sn1

conformer	shape	relative energy (kcal/mol)
1	C1-C2-C3-C4 62°; C6-C7-O8-C9 -79°; C7-C10-O11-C12 102°; C10-C13-O14-C15 -99°; C13-O14-C15-C16 -80°; C2 on C3 equatorial; C4 on C3 axial; O8 on C7 equatorial; O11 on C10 equatorial; O14 on C13 equatorial	0.00
2	C1-C2-C3-C4 70°; C6-C7-O8-C9 -169°; C7-C10-O11-C12 151°; C10-C13-O14-C15 -83°; C13-O14-C15-C16 -69°; C2 on C3 axial; C4 on C3 equatorial; O8 on C7 axial; O11 on C10 axial; O14 on C13 axial	3.91
3	C1-C2-C3-C4 -57°; C6-C7-O8-C9 -175°; C7-C10-O11-C12 91°; C10-C13-O14-C15 -87°; C13-O14-C15-C16 175°; C2 on C3 axial; C4 on C3 equatorial; O8 on C7 axial; O11 on C10 axial; O14 on C13 axial	4.87
4	C1-C2-C3-C4 50°; C6-C7-O8-C9 -82°; C7-C10-O11-C12 70°; C10-C13-O14-C15 -95°; C13-O14-C15-C16 153°	4.99
5	C1-C2-C3-C4 172°; C6-C7-O8-C9 -173°; C7-C10-O11-C12 143°; C10-C13-O14-C15 -100°; C13-O14-C15-C16 -180°	5.32

## CC[C@]1(C)CC[C@@H](OC)[C@H](OC)[C@@H]1OCc1cc(Br)sn1

conformer	shape	relative energy (kcal/mol)
1	C1-C2-C3-C4 61°; C6-C7-O8-C9 -137°; C7-C10-O11-C12 101°; C10-C13-O14-C15 90°; C13-O14-C15-C16 167°; C2 on C3 equatorial; C4 on C3 axial; O8 on C7 equatorial; O11 on C10 equatorial; O14 on C13 axial	0.00
2	C1-C2-C3-C4 55°; C6-C7-O8-C9 -157°; C7-C10-O11-C12 158°; C10-C13-O14-C15 81°; C13-O14-C15-C16 -179°; C2 on C3 axial; C4 on C3 equatorial; O8 on C7 axial; O11 on C10 axial; O14 on C13 equatorial	0.33
3	C1-C2-C3-C4 61°; C6-C7-O8-C9 -87°; C7-C10-O11-C12 139°; C10-C13-O14-C15 100°; C13-O14-C15-C16 175°; C2 on C3 equatorial; C4 on C3 axial; O8 on C7 equatorial; O11 on C10 equatorial; O14 on C13 axial	0.43
4	C1-C2-C3-C4 58°; C6-C7-O8-C9 -158°; C7-C10-O11-C12 147°; C10-C13-O14-C15 84°; C13-O14-C15-C16 -176°; C2 on C3 axial; C4 on C3 equatorial; O8 on C7 axial; O11 on C10 axial; O14 on C13 equatorial	0.47
5	C1-C2-C3-C4 -64°; C6-C7-O8-C9 -69°; C7-C10-O11-C12 146°; C10-C13-O14-C15 91°; C13-O14-C15-C16 72°; C2 on C3 axial; C4 on C3 equatorial; O8 on C7 axial; O11 on C10 axial; O14 on C13 equatorial	1.28

## C#CC[C@H](C=C)C[C@H](F)C=C

conformer	shape	relative energy (kcal/mol)
1	C2-C3-C4-C5 68°; C3-C4-C5-C6 120°; C3-C4-C7-C8 -53°; C4-C7-C8-F9 -53°; C7-C8-C10-C11 -116°	0.00
2	C2-C3-C4-C5 -175°; C3-C4-C5-C6 115°; C3-C4-C7-C8 -174°; C4-C7-C8-F9 -174°; C7-C8-C10-C11 -119°	0.12
3	C2-C3-C4-C5 73°; C3-C4-C5-C6 -4°; C3-C4-C7-C8 -55°; C4-C7-C8-F9 -55°; C7-C8-C10-C11 118°	0.70
4	C2-C3-C4-C5 -176°; C3-C4-C5-C6 115°; C3-C4-C7-C8 -179°; C4-C7-C8-F9 -176°; C7-C8-C10-C11 113°	0.94
5	C2-C3-C4-C5 -59°; C3-C4-C5-C6 -112°; C3-C4-C7-C8 -166°; C4-C7-C8-F9 -174°; C7-C8-C10-C11 -118°	1.60